Distorted molecules: calculated positions (Å) and forces (eV/Å, ±0.009); atoms in the order of the SMILES, hydrogens last

C=C(C)[C@H]1CC[C@H]([C@@H]2CO2)CC1

Energy above the relaxed shape: 5.516 eV

| atom | x (Å) | y (Å) | z (Å) | Fx (eV/Å) | Fy (eV/Å) | Fz (eV/Å) |
| --- | --- | --- | --- | --- | --- | --- |
| C1 | -2.489 | -1.865 | -2.059 | -5.009 | -4.244 | -2.976 |
| C2 | -2.224 | -1.343 | -0.945 | 3.671 | 2.365 | 3.897 |
| C3 | -3.055 | -1.493 | 0.279 | -1.217 | 5.277 | -2.159 |
| C4 | -0.787 | -0.504 | -0.848 | -4.170 | -9.429 | 2.184 |
| C5 | -1.123 | 0.722 | -0.422 | 1.459 | 10.115 | 2.174 |
| C6 | 0.269 | 1.497 | -0.495 | 2.865 | 3.013 | 2.239 |
| C7 | 1.447 | 0.904 | 0.606 | -7.451 | -1.666 | -2.226 |
| C8 | 2.724 | 1.483 | 0.553 | -1.768 | 2.340 | -3.047 |
| C9 | 3.476 | 1.722 | 1.659 | 1.842 | 1.536 | 5.045 |
| O10 | 2.647 | 2.912 | 1.151 | 1.970 | -2.813 | -0.169 |
| C11 | 1.392 | -0.541 | 0.239 | 3.997 | -1.166 | -2.372 |
| C12 | 0.076 | -1.253 | 0.201 | 2.549 | -2.049 | -3.943 |
| H13 | -1.818 | -2.003 | -2.856 | 0.472 | 0.302 | -1.075 |
| H14 | -3.552 | -2.472 | -2.080 | 2.726 | 1.353 | -0.476 |
| H15 | -3.934 | -2.026 | 0.116 | -1.523 | -0.799 | -0.476 |
| H16 | -3.319 | -0.418 | 0.654 | -0.002 | -1.729 | -0.679 |
| H17 | -2.597 | -1.860 | 1.072 | 2.546 | -2.046 | 3.330 |
| H18 | -0.400 | -0.635 | -1.793 | 1.136 | 0.275 | -1.954 |
| H19 | -1.551 | 0.990 | 0.619 | 0.579 | -1.311 | -1.554 |
| H20 | -1.623 | 1.430 | -1.112 | -0.722 | -1.077 | 0.034 |
| H21 | 0.702 | 1.522 | -1.544 | -0.554 | -0.287 | 1.141 |
| H22 | 0.296 | 2.607 | -0.105 | -0.827 | -1.783 | -1.100 |
| H23 | 0.808 | 0.948 | 1.509 | 1.093 | 0.602 | 0.297 |
| H24 | 3.051 | 1.436 | -0.481 | 0.928 | 0.270 | 0.216 |
| H25 | 4.606 | 1.820 | 1.630 | -1.611 | 0.102 | -0.058 |
| H26 | 3.053 | 1.368 | 2.700 | 1.031 | 0.595 | -2.178 |
| H27 | 2.020 | -0.712 | -0.819 | -1.547 | 0.419 | 2.465 |
| H28 | 2.011 | -0.964 | 1.000 | 0.699 | -1.255 | 0.394 |
| H29 | -0.182 | -1.241 | 1.191 | -1.926 | -0.109 | 2.318 |
| H30 | 0.369 | -2.439 | -0.107 | -1.235 | 3.197 | 0.708 |

C=C(C#N)[C@@H]1CO1

Energy above the relaxed shape: 1.589 eV

| atom | x (Å) | y (Å) | z (Å) | Fx (eV/Å) | Fy (eV/Å) | Fz (eV/Å) |
| --- | --- | --- | --- | --- | --- | --- |
| C1 | 0.539 | -0.575 | 1.532 | -0.023 | 0.033 | 0.103 |
| C2 | 0.707 | -0.231 | 0.252 | -0.494 | -0.273 | 0.133 |
| C3 | 1.983 | 0.212 | -0.236 | -0.067 | -0.055 | -0.104 |
| N4 | 2.995 | 0.573 | -0.670 | -0.004 | 0.012 | 0.007 |
| C5 | -0.389 | -0.276 | -0.754 | -2.337 | 0.130 | 0.812 |
| C6 | -1.482 | 0.699 | -0.709 | -0.914 | -2.705 | 1.105 |
| O7 | -2.044 | -0.758 | -0.109 | 4.132 | 3.246 | -2.187 |
| H8 | -0.431 | -0.915 | 1.864 | -0.010 | -0.020 | -0.036 |
| H9 | 1.354 | -0.520 | 2.235 | 0.039 | 0.017 | 0.008 |
| H10 | -0.126 | -0.709 | -1.713 | -0.381 | -0.290 | 0.151 |
| H11 | -2.009 | 0.949 | -1.620 | 0.048 | -0.040 | 0.040 |
| H12 | -1.478 | 1.443 | 0.076 | 0.010 | -0.055 | -0.032 |

Cc1ccc([C@@H]2COC(=O)[C@@H]2P(C)C)cc1

Energy above the relaxed shape: 2.213 eV

| atom | x (Å) | y (Å) | z (Å) | Fx (eV/Å) | Fy (eV/Å) | Fz (eV/Å) |
| --- | --- | --- | --- | --- | --- | --- |
| C1 | -3.849 | -0.466 | -2.119 | -0.220 | -1.107 | -2.639 |
| C2 | -2.801 | -0.047 | -1.139 | -0.223 | 1.488 | -2.955 |
| C3 | -1.913 | 0.947 | -1.585 | 3.258 | 1.042 | 2.472 |
| C4 | -0.832 | 1.359 | -0.641 | -3.019 | -1.409 | -1.087 |
| C5 | -0.762 | 0.789 | 0.694 | -0.752 | 1.439 | -6.630 |
| C6 | 0.371 | 1.116 | 1.453 | 1.541 | -0.852 | 5.603 |
| C7 | 0.936 | 2.511 | 1.274 | -0.296 | -0.646 | 3.915 |
| O8 | 1.858 | 2.443 | 0.302 | 3.048 | -1.674 | -2.410 |
| C9 | 2.407 | 1.144 | 0.277 | 1.138 | -0.266 | -1.524 |
| O10 | 3.329 | 0.819 | -0.441 | -1.033 | 1.129 | 0.655 |
| C11 | 1.677 | 0.237 | 1.215 | -1.014 | 1.854 | 1.486 |
| P12 | 1.356 | -1.526 | 0.975 | 0.475 | -0.473 | -1.574 |
| C13 | 1.127 | -1.596 | -0.884 | 1.992 | -1.098 | -0.056 |
| C14 | 3.115 | -2.021 | 0.977 | 0.357 | -2.357 | -2.094 |
| C15 | -1.650 | -0.202 | 0.896 | -0.580 | -1.778 | 5.531 |
| C16 | -2.683 | -0.601 | 0.098 | -0.835 | -1.508 | 0.022 |
| H17 | -4.107 | 0.298 | -2.976 | 0.646 | -1.284 | 1.938 |
| H18 | -3.526 | -1.438 | -2.680 | -0.376 | 1.636 | 0.900 |
| H19 | -4.757 | -0.756 | -1.616 | -0.460 | 0.099 | 0.122 |
| H20 | -1.837 | 1.420 | -2.597 | -0.666 | -0.746 | 1.017 |
| H21 | -0.161 | 2.102 | -1.026 | 0.377 | 0.201 | 0.201 |
| H22 | 0.029 | 0.895 | 2.563 | 0.945 | 0.764 | -1.713 |
| H23 | 0.220 | 3.223 | 1.061 | -1.613 | 1.416 | -0.799 |
| H24 | 1.409 | 2.857 | 2.234 | -0.254 | -0.389 | -0.598 |
| H25 | 2.283 | 0.241 | 2.163 | -0.538 | 0.249 | -0.593 |
| H26 | 1.880 | -0.961 | -1.440 | -0.768 | -0.670 | 0.721 |
| H27 | 0.149 | -1.317 | -1.156 | -1.204 | 0.319 | -0.353 |
| H28 | 1.301 | -2.680 | -1.182 | -0.263 | 1.271 | 0.304 |
| H29 | 3.541 | -1.953 | 1.926 | 0.580 | 0.210 | 1.805 |
| H30 | 3.209 | -3.157 | 0.701 | -0.304 | 2.014 | 0.360 |
| H31 | 3.762 | -1.450 | 0.287 | -0.559 | -0.237 | 0.175 |
| H32 | -1.605 | -0.604 | 2.000 | -0.157 | 0.268 | -2.215 |
| H33 | -3.367 | -1.451 | 0.363 | 0.774 | 1.096 | 0.014 |

FCCOCOCC(F)F

Energy above the relaxed shape: 0.192 eV

| atom | x (Å) | y (Å) | z (Å) | Fx (eV/Å) | Fy (eV/Å) | Fz (eV/Å) |
| --- | --- | --- | --- | --- | --- | --- |
| F1 | -1.980 | -0.032 | 0.447 | -0.130 | 0.180 | -0.346 |
| C2 | -2.214 | -0.178 | -0.926 | -0.335 | -0.371 | 0.159 |
| C3 | -0.961 | -0.678 | -1.584 | 0.269 | -0.037 | -0.067 |
| O4 | 0.001 | 0.389 | -1.629 | 0.064 | -0.820 | 0.266 |
| C5 | 1.267 | -0.047 | -1.163 | 0.405 | 1.485 | -1.421 |
| O6 | 1.282 | -0.369 | 0.153 | 0.203 | -0.928 | 0.772 |
| C7 | 1.092 | 0.712 | 0.999 | -0.461 | 1.002 | 1.668 |
| C8 | 0.753 | 0.136 | 2.403 | 1.207 | 1.287 | -1.102 |
| F9 | 0.470 | 1.201 | 3.225 | 0.183 | -0.763 | -0.267 |
| F10 | 1.857 | -0.507 | 2.882 | -0.483 | 0.215 | 0.160 |
| H11 | -2.523 | 0.790 | -1.352 | 0.150 | -0.358 | 0.333 |
| H12 | -3.029 | -0.921 | -1.033 | 0.380 | 0.420 | 0.000 |
| H13 | -1.208 | -0.979 | -2.613 | 0.127 | -0.002 | 0.223 |
| H14 | -0.550 | -1.547 | -1.021 | -0.368 | 0.582 | -0.385 |
| H15 | 1.622 | -0.907 | -1.720 | -0.099 | -0.284 | -0.033 |
| H16 | 1.943 | 0.810 | -1.366 | -0.330 | -0.349 | 0.027 |
| H17 | 2.003 | 1.384 | 1.104 | -0.939 | -0.812 | -0.253 |
| H18 | 0.204 | 1.301 | 0.692 | 0.578 | -0.149 | 0.090 |
| H19 | -0.073 | -0.545 | 2.373 | -0.423 | -0.299 | 0.177 |

C=C(C)CN

Energy above the relaxed shape: 3.549 eV

| atom | x (Å) | y (Å) | z (Å) | Fx (eV/Å) | Fy (eV/Å) | Fz (eV/Å) |
| --- | --- | --- | --- | --- | --- | --- |
| C1 | 0.932 | 0.470 | -1.228 | -6.417 | 7.916 | 8.851 |
| C2 | 0.191 | -0.244 | -0.371 | 1.765 | 2.467 | 0.385 |
| C3 | 0.432 | -1.610 | -0.381 | -5.944 | -5.433 | 5.546 |
| C4 | -0.549 | 0.273 | 0.813 | 0.396 | 1.620 | 3.846 |
| N5 | -0.746 | 1.803 | 1.071 | -3.967 | -3.244 | -2.539 |
| H6 | 1.303 | 0.092 | -1.967 | 4.616 | -3.847 | -8.033 |
| H7 | 0.727 | 1.635 | -1.069 | 1.027 | -2.445 | -1.038 |
| H8 | -0.704 | -2.227 | -0.505 | 2.217 | 1.640 | 0.677 |
| H9 | 0.795 | -2.156 | -1.110 | 3.018 | -1.592 | -3.803 |
| H10 | 0.701 | -2.098 | 0.663 | -0.115 | 1.210 | -2.018 |
| H11 | -1.540 | -0.044 | 0.885 | -1.737 | -0.993 | -0.731 |
| H12 | -0.223 | -0.230 | 1.921 | 0.033 | 1.388 | -3.066 |
| H13 | -1.362 | 2.163 | 0.223 | 2.222 | -0.663 | 2.287 |
| H14 | 0.136 | 2.151 | 1.089 | 2.886 | 1.977 | -0.364 |

CSNC(=S)Nc1ccccc1

Energy above the relaxed shape: 2.683 eV

| atom | x (Å) | y (Å) | z (Å) | Fx (eV/Å) | Fy (eV/Å) | Fz (eV/Å) |
| --- | --- | --- | --- | --- | --- | --- |
| C1 | 1.491 | 3.518 | 0.353 | 2.184 | -0.136 | -3.575 |
| S2 | 0.555 | 2.894 | 1.627 | -0.656 | -1.774 | 3.080 |
| N3 | 1.367 | 1.384 | 2.167 | -1.682 | 2.902 | -1.121 |
| C4 | 1.163 | 0.174 | 1.577 | -4.105 | 3.847 | -2.720 |
| S5 | 2.067 | -0.998 | 1.918 | 3.714 | -5.074 | 1.562 |
| N6 | 0.121 | 0.215 | 0.661 | -1.259 | 0.933 | -0.621 |
| C7 | -0.505 | -0.735 | -0.179 | 5.417 | -4.739 | 2.695 |
| C8 | -1.713 | -0.495 | -0.707 | -1.435 | 0.889 | -1.192 |
| C9 | -2.335 | -1.417 | -1.507 | -1.718 | -2.372 | -1.833 |
| C10 | -1.843 | -2.742 | -1.773 | 0.912 | 4.130 | 2.091 |
| C11 | -0.613 | -2.998 | -1.218 | 2.580 | 1.418 | 2.735 |
| C12 | 0.181 | -2.148 | -0.300 | -11.724 | 4.195 | -5.484 |
| H13 | 2.562 | 3.753 | 0.654 | -1.318 | -0.316 | -0.472 |
| H14 | 1.010 | 4.479 | -0.010 | 0.403 | -1.153 | 0.542 |
| H15 | 1.475 | 2.743 | -0.549 | 0.307 | 1.785 | 1.664 |
| H16 | 2.116 | 1.444 | 2.816 | 0.527 | 0.106 | 0.389 |
| H17 | -0.432 | 1.084 | 0.611 | 0.871 | -0.381 | 0.543 |
| H18 | -2.205 | 0.470 | -0.646 | 0.245 | 0.052 | 0.347 |
| H19 | -3.296 | -1.151 | -1.995 | 0.702 | -0.039 | 0.549 |
| H20 | -2.314 | -3.456 | -2.346 | -1.093 | -1.110 | -1.198 |
| H21 | -0.161 | -3.914 | -1.402 | 0.655 | -1.725 | -0.391 |
| H22 | 1.057 | -2.293 | 0.017 | 6.477 | -1.435 | 2.408 |